Computed dissociation curves (isolated molecules, molecules kept rigid in the shapes that they have in contact, zero with the same shapes far apart, ±0.1 kcal/mol):

**CSSCCN and N-methylacetamide (CNC(C)=O), S···C**

distance (Å)  interaction energy (kcal/mol)
3.22          -6.2
3.42          -7.7
3.62          -8.1
3.82          -7.8
4.02          -7.3
4.32          -6.3
4.62          -5.2
5.12          -3.5
5.62          -2.3
6.62          -1.0
7.62          -0.5
9.62          -0.1

**CCCC(C)=O and ethylene (C=C), C···C**

distance (Å)  interaction energy (kcal/mol)
3.04          -1.4
3.24          -2.7
3.44          -2.9
3.64          -2.8
3.84          -2.5
4.14          -1.9
4.44          -1.4
4.94          -0.9
5.44          -0.5
6.44          -0.2
7.44          -0.1
9.44          0.0